Heats of reaction, computed (isolated molecules, 298.15 K, from a machine-learned potential, ±1.7 kJ/mol)

reaction	type	reaction enthalpy (kJ/mol)	Gibbs energy of reaction (kJ/mol)
OCO + chlorine, ClCl → OC(O)Cl + hydrogen chloride, Cl	chlorination of a saturated carbon	-140.2	-140.6
OCS + chlorine, ClCl → OC(S)Cl + hydrogen chloride, Cl	chlorination of a saturated carbon	-126.4	-123.9
C#CCCOB(O)O + chlorine, ClCl → C#CC(Cl)COB(O)O + hydrogen chloride, Cl	chlorination of a saturated carbon	-108.4	-104.9